Enthalpies of homolysis (calculated, isolated molecules, 298.15 K, some bonds left out, ±0.02 eV):

CN=NCC1CC1:

| bond | radicals formed | enthalpy of homolysis (eV) |
| --- | --- | --- |
| C-N | [CH3] (methyl radical) + [N]=NCC1CC1 | 2.304 |
| C-N | CN=[N] + [CH2]C1CC1 | 2.229 |
| C-C | [CH2]N=NC + [CH]1CC1 | 3.770 |
| C-H | [CH2]N=NCC1CC1 + [H] (hydrogen atom) | 3.866 |
| C-H | CN=N[CH]C1CC1 + [H] (hydrogen atom) | 3.579 |
| C-H | CN=NC[C]1CC1 + [H] (hydrogen atom) | 4.664 |
| C-H | CN=NCC1[CH]C1 + [H] (hydrogen atom) | 4.720 |

CC(=O)OC(N)CCN:

| bond | radicals formed | enthalpy of homolysis (eV) |
| --- | --- | --- |
| C-C | [CH3] (methyl radical) + NCCC(N)O[C]=O | 4.028 |
| C-O | C[C]=O (acetyl radical) + NCCC(N)[O] | 4.360 |
| C-O | CC([O])=O + N[CH]CCN | 3.889 |
| C-N | CC(=O)O[CH]CCN + [NH2] (amino radical) | 3.981 |
| C-C | CC(=O)O[CH]N + [CH2]CN | 3.895 |
| C-C | [CH2]C(N)OC(C)=O + [CH2]N | 3.614 |
| C-N | [CH2]CC(N)OC(C)=O + [NH2] (amino radical) | 3.698 |
| C-H | [CH2]C(=O)OC(N)CCN + [H] (hydrogen atom) | 4.267 |
| C-H | CC(=O)O[C](N)CCN + [H] (hydrogen atom) | 4.178 |
| N-H | CC(=O)OC([NH])CCN + [H] (hydrogen atom) | 4.473 |
| C-H | CC(=O)OC(N)[CH]CN + [H] (hydrogen atom) | 4.356 |
| C-H | CC(=O)OC(N)C[CH]N + [H] (hydrogen atom) | 3.991 |
| N-H | CC(=O)OC(N)CC[NH] + [H] (hydrogen atom) | 4.354 |

CC(C)c1cscc1F:

| bond | radicals formed | enthalpy of homolysis (eV) |
| --- | --- | --- |
| C-C | [CH3] (methyl radical) + C[CH]c1cscc1F | 3.329 |
| C-C | C[CH]C (isopropyl radical) + Fc1[c]csc1 | 4.585 |
| C-F | CC(C)c1[c]csc1 + [F] (fluorine atom) | 5.427 |
| C-H | [CH2]C(C)c1cscc1F + [H] (hydrogen atom) | 4.405 |
| C-H | C[C](C)c1cscc1F + [H] (hydrogen atom) | 3.810 |
| C-H | CC(C)c1[c]scc1F + [H] (hydrogen atom) | 5.105 |
| C-H | CC(C)c1cs[c]c1F + [H] (hydrogen atom) | 5.197 |

c1c[nH]nn1:

| bond | radicals formed | enthalpy of homolysis (eV) |
| --- | --- | --- |
| C-H | [c]1c[nH]nn1 + [H] (hydrogen atom) | 5.202 |
| C-H | [c]1cnn[nH]1 + [H] (hydrogen atom) | 5.265 |
| N-H | C1=CN=N[N]1 + [H] (hydrogen atom) | 4.703 |

O=C=CCC1CCC1:

| bond | radicals formed | enthalpy of homolysis (eV) |
| --- | --- | --- |
| C-C | [CH]=C=O + [CH2]C1CCC1 | 3.965 |
| C-C | [CH2]C=C=O + [CH]1CCC1 | 3.440 |
| C-H | O=C=[C]CC1CCC1 + [H] (hydrogen atom) | 4.370 |
| C-H | O=C=C[CH]C1CCC1 + [H] (hydrogen atom) | 3.828 |
| C-H | O=C=CC[C]1CCC1 + [H] (hydrogen atom) | 4.286 |
| C-H | O=C=CCC1[CH]CC1 + [H] (hydrogen atom) | 4.350 |
| C-H | O=C=CCC1C[CH]C1 + [H] (hydrogen atom) | 4.331 |

COC=COO:

| bond | radicals formed | enthalpy of homolysis (eV) |
| --- | --- | --- |
| C-O | [CH3] (methyl radical) + [O]C=COO | 2.244 |
| C-O | C[O] (methoxy radical) + [CH]=COO | 4.288 |
| C-O | [CH]=COC + [O]O | 3.437 |
| O-O | COC=C[O] + [OH] (hydroxyl radical) | 0.552 |
| C-H | [CH2]OC=COO + [H] (hydrogen atom) | 4.318 |
| C-H | CO[C]=COO + [H] (hydrogen atom) | 4.816 |
| O-H | COC=CO[O] + [H] (hydrogen atom) | 3.723 |